Heats of reaction (computed, isolated molecules, 298.15 K, ±3 kJ/mol)

reaction: type | reaction enthalpy (kJ/mol)
C=C(C#N)COC=CO + [H][H] ⇌ CC(C#N)COC=CO: hydrogenation of the C=C bond | -127
C=C(C#N)COC=CO + C ⇌ C=CC#N + CCOC=CO: exchange of groups with methane | 15
C=Cc1ccc(S)nc1 + O[N+](=O)[O-] ⇌ C=Cc1cnc(S)cc1[N+](=O)[O-] + O: nitration of the aromatic ring with nitric acid | -101
C=Cc1ccc(S)nc1 + Cl ⇌ CC(Cl)c1ccc(S)nc1: addition of hydrogen chloride to the C=C bond | -58
C#CC=C(Br)C1CC1 + C=CC=C ⇌ C#CC1CC=CCC1(Br)C1CC1: Diels-Alder reaction with 1,3-butadiene | -162
C#CC=C(Br)C1CC1 + ClCl ⇌ C#CC=C(Br)C1(Cl)CC1 + Cl: chlorination of a saturated carbon | -114